# Isomers of C6H10F3N (computed, isolated molecules, 298.15 K, from a machine-learned potential, ±1.9 kJ/mol)

| isomer | ΔH relative to the lowest isomer listed (kJ/mol) |
| --- | --- |
| C[C@@H]1C[C@@H](C(F)(F)F)CN1 | 0 |
| C[C@@H]1CCN(C(F)(F)F)C1 | 4 |
| CN1CC[C@@H](C(F)(F)F)C1 | 25 |